Bonds broken and formed (computed, gas phase, 298.15 K, bond dissociation enthalpies in kcal/mol, from a machine-learned potential, ±0.4 kcal/mol)

CC(C)(C)CBr + hydrogen fluoride, F -> FCBr + isobutane, CC(C)C: ΔH 17.8 kcal/mol
  broken: C-C in CC(C)(C)CBr 87.8, F-H in hydrogen fluoride, F 136.3
  formed: C-F in FCBr 109.5, C-H in isobutane, CC(C)C 96.8